Tautomeric equilibria, computed (isolated molecules, 298.15 K, from a machine-learned potential, ±1.4 kJ/mol):

tautomer A	tautomer B	ΔH (A to B) (kJ/mol)	ΔG (A to B) (kJ/mol)
C=COC(C=C)C(C)=O	C=COC(=CC)C(C)=O	-21	-23
C=COC(C=C)C(C)=O	C=COC(=CC)C(=C)O	26	25
C=COC(C=C)C(C)=O	C=COC(C=C)=C(C)O	18	18
C=COC(C=C)C(C)=O	C=COC(C=C)C(=C)O	51	52
O=P(O)(O)OC=CO	O=CCOP(=O)(O)O	-27	-25
C[Si](C)(C)OC=CN	C[Si](C)(C)OCC=N	5	5
C[Si](C)(C)OC=CO	C[Si](C)(C)OCC=O	-16	-14
NC(=O)C=CP	N=C(O)C=CP	48	49
O=C(O)CC=CP	OC(O)=CC=CP	85	85
O=[N+]([O-])C=CP	[O-][N+](O)=C=CP	158	152
OC=CP	O=CCP	-28	-30
C=CCC=CS	C=CCCC=S	6	4
CC#CC=CS	CC#CCC=S	30	29
C[Si](C)(C)C=CS	C[Si](C)(C)CC=S	-5	-4
FC(F)C=CS	FC(F)CC=S	5	6